Calculated geometry (gas phase, Å, at the energy minimum)

**CC(=O)Cc1cc([N+](=O)[O-])n[nH]1, C6H7N3O3**

Rotational constants (GHz): 3.315, 0.422, 0.380

19
CC(=O)Cc1cc([N+](=O)[O-])n[nH]1 C6H7N3O3
N -0.7410 3.5877 1.5128
H 2.1483 -2.8976 -0.6912
C -0.2707 1.1024 1.3223
O -0.5160 3.5195 2.7169
H -0.9741 -1.7500 0.3262
C -0.0424 -1.2043 0.1389
H -0.6394 0.7320 -1.7935
C 0.4598 -1.7155 -1.1991
H 0.6429 -1.5077 0.9295
H -0.0548 0.8674 2.3473
H 0.6231 -3.7588 -0.5764
C -0.6143 2.3477 0.7795
C 1.1782 -3.0337 -1.1710
O 0.2620 -1.1108 -2.2313
H 1.3201 -3.4006 -2.1819
C -0.2829 0.2659 0.2263
O -1.0549 4.5938 0.9049
N -0.8218 2.3222 -0.5253
N -0.6222 1.0404 -0.8349

**CC(=O)Oc1ccncc1-c1ccccc1, C13H11NO2**

Rotational constants (GHz): 0.777, 0.490, 0.351

27
CC(=O)Oc1ccncc1-c1ccccc1 C13H11NO2
C 0.6627 0.2717 -2.8007
H 0.3246 -0.1980 -3.7138
C 1.8939 -0.6222 1.7656
H -3.8392 1.0072 -0.5420
C -0.4563 -1.7139 2.5439
C 0.8089 -0.4999 0.8933
H 0.0567 -1.3714 -1.5602
H 2.1566 3.0992 -1.6871
C -0.3876 -1.0657 1.3255
C 0.6953 -1.7734 3.3175
C 1.2575 1.5287 -2.8416
C 1.6991 2.1205 -1.6636
C -2.1140 0.2038 0.3879
O -1.5224 -1.0253 0.5314
C 1.5456 1.4605 -0.4502
N 1.8595 -1.2359 2.9480
C 0.9502 0.1990 -0.4003
C 0.5090 -0.3898 -1.5883
H 0.6802 -2.2703 4.2783
C -3.2028 0.1345 -0.6341
H 1.8680 1.9318 0.4682
H 1.3763 2.0421 -3.7850
H -2.7396 0.1271 -1.6207
H 2.8487 -0.2035 1.4711
H -3.7768 -0.7811 -0.5227
H -1.3872 -2.1462 2.8792
O -1.7671 1.1706 1.0004